## Bonds broken and formed (computed, isolated molecules, 298.15 K, bond dissociation enthalpies in kcal/mol, ±0.5 kcal/mol)

COC(=O)C(N)CCF + N -> NCCF + COC(=O)CN; broken C-C in COC(=O)C(N)CCF 72.2, N-H in N 107.2; formed C-N in NCCF 87.0, C-H in COC(=O)CN 80.9; ΔH 179.4 - 167.9 = 11.5 kcal/mol

C=Cc1cc(CC)cs1 + Br -> CCBr + C=Cc1cccs1; broken C-C in C=Cc1cc(CC)cs1 105.0, Br-H in Br 87.2; formed C-Br in CCBr 70.9, C-H in C=Cc1cccs1 115.5; ΔH 192.2 - 186.4 = 5.8 kcal/mol